Electron affinities of radicals (calculated, gas phase, 298.15 K, machine-learned potential, ±0.5 kcal/mol):

radical: anion; electron affinity (kcal/mol)
CCNC(=O)[C](CCN)N(C)C: CCNC(=O)[C-](CCN)N(C)C; 29.4
CCNC(=O)[C](O)CF: CCNC(=O)[C-](O)CF; 32.4
CCNC(=O)[C](CO)C[N+](=O)[O-]: CCNC(=O)[C-](CO)C[N+](=O)[O-]; 55.6
CCNC(=O)C([O])CF: CCNC(=O)C([O-])CF; 65.9
CC[N]C(=O)C(CCN)N(C)C: CC[N-]C(=O)C(CCN)N(C)C; 67.6
CCNC(=O)C(C[O])C[N+](=O)[O-]: CCNC(=O)C(C[O-])C[N+](=O)[O-]; 74.0
CC[N]C(=O)C(O)CF: CC[N-]C(=O)C(O)CF; 77.0
CC[N]C(=O)C(CO)C[N+](=O)[O-]: CC[N-]C(=O)C(CO)C[N+](=O)[O-]; 81.2